## Calculated reaction enthalpies from bond strengths (gas phase, 298.15 K, bond dissociation enthalpies in kJ/mol, ±2 kJ/mol)

CSc1ccc(CO)nn1 + chloromethane (CCl) → ethanol (CCO) + CSc1ccc(Cl)nn1; broken C-C in CSc1ccc(CO)nn1 414.8, C-Cl in chloromethane (CCl) 349.7; formed C-C in ethanol (CCO) 363.9, C-Cl in CSc1ccc(Cl)nn1 388.5; ΔH 764.5 - 752.4 = 12.1 kJ/mol

C=CC1COC(=O)C1COC + methane (C) → CCOC + C=CC1COC(=O)C1; broken C-C in C=CC1COC(=O)C1COC 350.2, C-H in methane (C) 438.0; formed C-C in CCOC 364.9, C-H in C=CC1COC(=O)C1 402.2; ΔH 788.2 - 767.1 = 21.1 kJ/mol

CCC(=O)CCF + hydrogen peroxide (OO) → OCCF + propionic acid (CCC(=O)O); broken C-C in CCC(=O)CCF 352.0, O-O in hydrogen peroxide (OO) 209.5; formed C-O in OCCF 399.7, C-O in propionic acid (CCC(=O)O) 457.8; ΔH 561.5 - 857.5 = -296.0 kJ/mol

CSc1nc(C(C)=O)c[nH]1 + hydrogen fluoride (F) → fluoromethane (CF) + CC(=O)c1c[nH]c(S)n1; broken C-S in CSc1nc(C(C)=O)c[nH]1 272.3, F-H in hydrogen fluoride (F) 570.3; formed C-F in fluoromethane (CF) 461.5, S-H in CC(=O)c1c[nH]c(S)n1 320.0; ΔH 842.6 - 781.5 = 61.1 kJ/mol

CC(C)c1cnc(C(N)=O)nc1 + hydrogen fluoride (F) → NC(=O)c1ncc(F)cn1 + propane (CCC); broken C-C in CC(C)c1cnc(C(N)=O)nc1 433.7, F-H in hydrogen fluoride (F) 570.3; formed C-F in NC(=O)c1ncc(F)cn1 523.4, C-H in propane (CCC) 411.8; ΔH 1004.0 - 935.2 = 68.8 kJ/mol

CC(=O)Nc1ncccc1C(=O)O + water (O) → O=C(O)O + 2-acetamidopyridine (CC(=O)Nc1ccccn1); broken C-C in CC(=O)Nc1ncccc1C(=O)O 440.4, O-H in water (O) 496.4; formed C-O in O=C(O)O 465.2, C-H in 2-acetamidopyridine (CC(=O)Nc1ccccn1) 477.7; ΔH 936.8 - 942.9 = -6.1 kJ/mol

CC(=O)OC1CC(S)C(=O)O1 + hydrogen ([H][H]) → CC(=O)OC1CCC(=O)O1 + hydrogen sulfide (S); broken C-S in CC(=O)OC1CC(S)C(=O)O1 284.3, H-H in hydrogen ([H][H]) 435.4; formed C-H in CC(=O)OC1CCC(=O)O1 401.4, S-H in hydrogen sulfide (S) 380.5; ΔH 719.7 - 781.9 = -62.2 kJ/mol